## Tautomers (computed, gas phase, 298.15 K, ±0.3 to 0.9 kcal/mol)

tautomer A: tautomer B; ΔH (A to B) (kcal/mol); ΔG (A to B) (kcal/mol)
- C=C(O)OC=CC(=O)OCc1ccco1: CC(=O)OC=CC(=O)OCc1ccco1; -26.0; -26.2
- C=C1NC(C(C)C)=CC(CC)=C1Oc1cccc(C(N)=O)n1: CCc1cc(C(C)C)nc(C)c1Oc1cccc(C(N)=O)n1; -22.9; -23.3
- C=C1NC(C(C)C)=CC(CC)=C1Oc1cccc(C(=N)O)n1: CCc1cc(C(C)C)nc(C)c1Oc1cccc(C(N)=O)n1; -36.3; -37.2
- CCC1=CC(=C(C)C)NC(C)=C1Oc1cccc(C(N)=O)n1: CCc1cc(C(C)C)nc(C)c1Oc1cccc(C(N)=O)n1; -24.6; -23.7
- CCc1cc(C(C)C)nc(C)c1Oc1cccc(C(=N)O)n1: CCc1cc(C(C)C)nc(C)c1Oc1cccc(C(N)=O)n1; -12.1; -12.7
- COP(OC)OCN=C(C)O: COP(OC)OCNC(C)=O; -12.6; -13.2
- C=C(O)NCOP(OC)OC: COP(OC)OCNC(C)=O; -24.8; -25.2
- CC(=O)NCC(O)=NCCN: CC(=O)NCC(=O)NCCN; -13.0; -13.4
- CC(O)=NC=C(O)NCCN: CC(=O)NCC(=O)NCCN; -30.2; -30.6
- C=C(O)NC=C(O)NCCN: CC(=O)NCC(=O)NCCN; -48.5; -49.2
- C=C(O)NCC(=O)NCCN: CC(=O)NCC(=O)NCCN; -24.8; -26.2
- C=C(O)OCP: CC(=O)OCP; -26.1; -26.6
- NC(O)=CC(=O)OCCc1ccccc1: NC(=O)CC(=O)OCCc1ccccc1; -8.5; -8.8
- N=C(O)C=C(O)OCCc1ccccc1: NC(=O)CC(=O)OCCc1ccccc1; -25.3; -25.1
- NC(=O)C=C(O)OCCc1ccccc1: NC(=O)CC(=O)OCCc1ccccc1; -11.4; -11.3
- N=C(O)CC(=O)OCCc1ccccc1: NC(=O)CC(=O)OCCc1ccccc1; -14.2; -13.5
- CC=C1C=C(C)C=C(Cl)N1: CCc1cc(C)cc(Cl)n1; -23.0; -23.0
- O=C(C=C(O)B(O)O)c1ccccc1: O=C(CC(=O)c1ccccc1)B(O)O; 6.3; 6.1
- O=C(C=C(O)c1ccccc1)B(O)O: O=C(CC(=O)c1ccccc1)B(O)O; 4.0; 3.8
- CC(=O)OC(=O)C=C(O)[SiH3]: CC(=O)OC(=O)CC(=O)[SiH3]; 4.9; 4.2
- C=C(O)OC(=O)CC(=O)[SiH3]: CC(=O)OC(=O)CC(=O)[SiH3]; -18.2; -19.2
- CC(=O)OC(O)=CC(=O)[SiH3]: CC(=O)OC(=O)CC(=O)[SiH3]; -2.6; -3.1
- C=C(O)Nc1ncccc1C: CC(=O)Nc1ncccc1C; -17.8; -18.6
- CC(=O)N=c1[nH]cccc1C: CC(=O)Nc1ncccc1C; -3.7; -4.0
- CC(O)=Nc1ncccc1C: CC(=O)Nc1ncccc1C; -2.5; -3.1
- C=C(O)N=c1[nH]cccc1C: CC(=O)Nc1ncccc1C; -28.8; -29.7
- OC1=NC(O)=C(Br)C1CCl: O=C1NC(=O)C(CCl)C1Br; -31.5; -31.2
- O=C1NC(O)=C(Br)C1CCl: O=C1NC(=O)C(CCl)C1Br; -20.5; -19.8
- O=C1NC(O)=C(CCl)C1Br: O=C1NC(=O)C(CCl)C1Br; -19.9; -19.2
- Oc1[nH]c(O)c(CCl)c1Br: O=C1NC(=O)C(CCl)C1Br; -31.8; -30.6
- CC(C)(C)C=C(O)c1cccc(CO)c1: CC(C)(C)CC(=O)c1cccc(CO)c1; -12.6; -12.1